Bond dissociation enthalpies, calculated (isolated molecules, 298.15 K, ±0.5 kcal/mol)

**C#CC1CCCC(C(F)(F)F)C1**

bond: radicals formed, bond dissociation enthalpy (kcal/mol)
C-C: [C]#C + FC(F)(F)C1C[CH]CCC1, 124.3
C-C: C#CC1C[CH]CCC1 + F[C](F)F, 100.7
C-F: C#CC1CCCC([C](F)F)C1 + [F], 127.9
C-H: [C]#CC1CCCC(C(F)(F)F)C1 + [H], 133.1
C-H: C#C[C]1CCCC(C(F)(F)F)C1 + [H], 87.6
C-H: C#CC1[CH]CCC(C(F)(F)F)C1 + [H], 100.5
C-H: C#CC1C[CH]CC(C(F)(F)F)C1 + [H], 99.5
C-H: C#CC1CC[CH]C(C(F)(F)F)C1 + [H], 100.0
C-H: C#CC1CCC[C](C(F)(F)F)C1 + [H], 99.9
C-H: C#CC1[CH]C(C(F)(F)F)CCC1 + [H], 101.4

**C=CC(SC=CC(=C)C)P(C)C**

C-C: [CH]=C + C=C(C)C=CS[CH]P(C)C, 90.5
C-S: C=C[CH]P(C)C + C=C(C)C=C[S], 48.7
C-S: C=CC([S])P(C)C + [CH]=CC(=C)C, 85.6
C-C: [CH]=CSC(C=C)P(C)C + C=[C]C, 114.3
C-C: C=[C]C=CSC(C=C)P(C)C + [CH3], 89.6
C-P: C=C[CH]SC=CC(=C)C + C[P]C, 55.1
C-P: C=CC([P]C)SC=CC(=C)C + [CH3], 74.6
C-H: [CH]=CC(SC=CC(=C)C)P(C)C + [H], 111.3
C-H: C=[C]C(SC=CC(=C)C)P(C)C + [H], 107.6
C-H: C=C[C](SC=CC(=C)C)P(C)C + [H], 80.8
C-H: C=CC(S[C]=CC(=C)C)P(C)C + [H], 103.4
C-H: C=CC(SC=[C]C(=C)C)P(C)C + [H], 103.7
C-H: [CH]=C(C)C=CSC(C=C)P(C)C + [H], 112.8
C-H: [CH2]C(=C)C=CSC(C=C)P(C)C + [H], 90.5
C-H: [CH2]P(C)C(C=C)SC=CC(=C)C + [H], 98.0

**C=Cc1cc(C2CC2)[nH]n1**

C-C: [CH]=C + [c]1cc(C2CC2)[nH]n1, 121.9
C-C: C=Cc1c[c][nH]n1 + [CH]1CC1, 119.9
C-H: [CH]=Cc1cc(C2CC2)[nH]n1 + [H], 111.5
C-H: C=[C]c1cc(C2CC2)[nH]n1 + [H], 107.4
C-H: C=Cc1[c]c(C2CC2)[nH]n1 + [H], 120.0
C-H: C=Cc1cc([C]2CC2)[nH]n1 + [H], 98.1
C-H: C=Cc1cc(C2[CH]C2)[nH]n1 + [H], 108.5
N-H: C=CC1=N[N]C(C2CC2)=C1 + [H], 97.5

**C#CCCC=C=CC(C)C**

C-C: [C]#C + [CH2]CC=C=CC(C)C, 125.9
C-C: C#C[CH2] + [CH2]C=C=CC(C)C, 66.3
C-C: C#CC[CH2] + [CH]=C=CC(C)C, 80.8
C-C: [CH]=C=CCCC#C + C[CH]C, 78.4
C-C: C#CCCC=C=C[CH]C + [CH3], 76.4
C-H: [C]#CCCC=C=CC(C)C + [H], 133.2
C-H: C#C[CH]CC=C=CC(C)C + [H], 89.8
C-H: C#CC[CH]C=C=CC(C)C + [H], 87.4
C-H: C#CCC[C]=C=CC(C)C + [H], 88.9
C-H: C#CCCC=C=[C]C(C)C + [H], 88.5
C-H: C#CCCC=C=C[C](C)C + [H], 84.1
C-H: C#CCCC=C=CC([CH2])C + [H], 102.2

**CSCC(C)COC(C)=O**

C-S: [CH3] + CC(=O)OCC(C)C[S], 72.9
C-S: C[S] + [CH2]C(C)COC(C)=O, 73.1
C-C: [CH2]SC + C[CH]COC(C)=O, 81.2
C-C: CSC[CH]COC(C)=O + [CH3], 87.2
C-C: C[CH]CSC + [CH2]OC(C)=O, 87.0
C-O: [CH2]C(C)CSC + CC([O])=O, 89.6
C-O: CSCC(C)C[O] + C[C]=O, 99.4
C-C: CSCC(C)CO[C]=O + [CH3], 94.0
C-H: [CH2]SCC(C)COC(C)=O + [H], 93.6
C-H: CS[CH]C(C)COC(C)=O + [H], 93.3
C-H: CSC[C](C)COC(C)=O + [H], 96.4
C-H: [CH2]C(COC(C)=O)CSC + [H], 101.4
C-H: CSCC(C)[CH]OC(C)=O + [H], 98.1
C-H: [CH2]C(=O)OCC(C)CSC + [H], 98.5

**FCCCF**

C-F: [F] + [CH2]CCF, 113.3
C-C: [CH2]F + [CH2]CF, 93.1
C-H: F[CH]CCF + [H], 100.5
C-H: FC[CH]CF + [H], 102.0

**C#CC(O)(O)Cc1ccc(Cl)cc1**

C-C: [C]#C + O[C](O)Cc1ccc(Cl)cc1, 118.1
C-O: C#C[C](O)Cc1ccc(Cl)cc1 + [OH], 87.1
C-C: C#C[C](O)O + [CH2]c1ccc(Cl)cc1, 68.3
C-C: C#CC([CH2])(O)O + Clc1cc[c]cc1, 106.6
C-Cl: C#CC(O)(O)Cc1cc[c]cc1 + [Cl], 97.0
C-H: [C]#CC(O)(O)Cc1ccc(Cl)cc1 + [H], 133.5
O-H: C#CC([O])(O)Cc1ccc(Cl)cc1 + [H], 109.6
C-H: C#CC(O)(O)[CH]c1ccc(Cl)cc1 + [H], 91.1
C-H: C#CC(O)(O)Cc1[c]cc(Cl)cc1 + [H], 112.9
C-H: C#CC(O)(O)Cc1c[c]c(Cl)cc1 + [H], 114.4